Computed positions (Å) and forces (eV/Å, ±0.009), distorted molecules. Atoms in the order of the SMILES, hydrogens last

Cc1ccc(/C=C\[C@H]2C[C@H]2CF)cc1:

Energy above the relaxed shape: 0.155 eV

atom	x (Å)	y (Å)	z (Å)	Fx (eV/Å)	Fy (eV/Å)	Fz (eV/Å)
C1	3.418	2.445	-2.016	-0.045	-0.010	-0.035
C2	2.646	1.476	-1.166	0.028	-0.096	0.038
C3	1.303	1.701	-0.864	1.649	-3.094	1.218
C4	0.574	0.799	-0.101	0.076	-0.066	0.007
C5	1.171	-0.369	0.385	-0.020	-0.011	0.021
C6	0.438	-1.342	1.207	-0.003	0.012	-0.022
C7	-0.847	-1.701	1.070	0.019	-0.011	0.018
C8	-1.763	-1.254	-0.002	0.018	0.021	-0.040
C9	-3.116	-1.897	-0.126	0.003	0.003	0.010
C10	-3.017	-0.464	0.312	0.002	-0.027	0.008
C11	-3.340	-0.107	1.722	-0.015	0.018	-0.019
F12	-2.620	1.024	2.099	-0.002	0.003	0.005
C13	2.524	-0.579	0.108	-0.018	0.016	-0.006
C14	3.247	0.324	-0.661	0.007	0.018	-0.004
H15	3.241	2.256	-3.077	0.011	0.006	0.030
H16	3.120	3.471	-1.811	0.001	0.014	0.000
H17	4.488	2.358	-1.838	0.018	-0.002	0.005
H18	0.863	2.533	-1.190	-1.722	3.247	-1.268
H19	-0.453	1.018	0.155	-0.012	0.007	0.003
H20	1.013	-1.825	1.988	0.000	-0.009	0.008
H21	-1.241	-2.423	1.776	-0.005	-0.001	-0.004
H22	-1.279	-0.968	-0.926	-0.010	-0.011	0.026
H23	-3.505	-2.102	-1.110	-0.006	-0.006	-0.005
H24	-3.371	-2.630	0.628	-0.007	0.003	-0.003
H25	-3.294	0.285	-0.417	0.000	0.006	-0.003
H26	-4.396	0.132	1.841	0.002	-0.002	0.001
H27	-3.073	-0.910	2.407	0.010	-0.006	0.015
H28	3.012	-1.463	0.498	0.007	-0.012	0.004
H29	4.293	0.137	-0.863	0.015	-0.010	-0.004

FC(F)(F)O/C=C\C=C\c1ccc(Cl)cc1:

Energy above the relaxed shape: 0.778 eV

atom	x (Å)	y (Å)	z (Å)	Fx (eV/Å)	Fy (eV/Å)	Fz (eV/Å)
F1	4.604	-2.577	-1.778	0.789	-0.091	0.841
C2	3.329	-2.703	-2.151	0.727	-2.506	8.463
F3	3.230	-2.371	-3.256	-0.986	3.344	-11.147
F4	3.027	-3.998	-2.064	-0.139	-0.952	0.679
O5	2.504	-1.938	-1.410	-0.308	0.104	1.239
C6	2.505	-2.202	-0.048	-0.092	0.115	-0.150
C7	1.644	-1.565	0.748	0.025	-0.033	0.077
C8	0.663	-0.601	0.302	-0.013	0.009	0.022
C9	-0.186	0.004	1.152	0.005	0.000	-0.008
C10	-1.215	0.983	0.805	-0.004	-0.008	0.011
C11	-2.056	1.462	1.814	0.011	-0.018	0.032
C12	-3.057	2.387	1.547	0.010	0.003	-0.031
C13	-3.221	2.843	0.248	0.004	0.012	-0.013
Cl14	-4.460	3.997	-0.103	-0.007	0.002	-0.002
C15	-2.398	2.389	-0.778	-0.015	-0.001	0.044
C16	-1.405	1.466	-0.495	0.024	-0.012	-0.020
H17	3.231	-2.921	0.294	0.009	-0.003	-0.001
H18	1.698	-1.800	1.802	-0.014	0.009	-0.005
H19	0.633	-0.386	-0.758	-0.002	0.001	-0.004
H20	-0.122	-0.250	2.206	0.000	0.002	-0.012
H21	-1.924	1.103	2.826	-0.001	0.006	-0.018
H22	-3.701	2.750	2.332	-0.014	0.007	0.015
H23	-2.540	2.759	-1.782	-0.005	0.008	-0.021
H24	-0.770	1.124	-1.300	-0.006	0.001	0.008

Cl[C@H]1C=CCC[C@H]1Cl:

Energy above the relaxed shape: 3.208 eV

atom	x (Å)	y (Å)	z (Å)	Fx (eV/Å)	Fy (eV/Å)	Fz (eV/Å)
Cl1	2.053	-0.063	-1.700	0.130	0.308	-0.298
C2	1.443	0.073	0.002	2.163	-0.506	0.060
C3	0.683	1.338	0.112	5.654	0.884	1.359
C4	-0.552	1.489	0.227	-8.691	-1.330	0.324
C5	-1.613	0.308	0.042	13.864	-2.186	3.520
C6	-0.788	-0.844	-0.475	-2.168	-4.765	1.025
C7	0.514	-1.067	0.264	-0.552	0.256	3.189
Cl8	1.309	-2.560	-0.110	0.148	-1.199	-0.286
H9	2.464	-0.052	0.591	-2.447	0.723	-0.784
H10	1.224	2.209	0.422	0.864	0.396	-0.534
H11	-1.154	2.386	0.411	1.209	0.240	0.029
H12	-2.252	0.608	-0.477	-9.635	4.302	-8.633
H13	-2.029	0.006	0.861	-2.146	-1.244	5.380
H14	-0.548	-0.791	-1.482	0.382	0.462	-1.990
H15	-1.368	-1.983	-0.433	1.221	3.225	0.094
H16	0.369	-1.135	1.448	0.004	0.437	-2.453